Calculated enthalpies of isomers of C8H14F2O2Si (isolated molecules, 298.15 K, ±0.01 eV)

| isomer | ΔH relative to the lowest isomer listed (eV) |
| --- | --- |
| C[Si](C)(C)CC(=O)/C=C(\O)C(F)F | 0.000 |
| C[Si](C)(C)CC(=O)/C=C(/O)C(F)F | 0.387 |